## Electron affinities of radicals (calculated, isolated molecules, 298.15 K, ±2 kJ/mol)

| radical | anion | electron affinity (kJ/mol) |
| --- | --- | --- |
| [CH2]C(=O)c1nc2ccccc2[nH]1 | [CH2-]C(=O)c1nc2ccccc2[nH]1 | 237.2 |
| [CH2]C(=O)c1nc2ccc([N+](=O)[O-])cc2[nH]1 | [CH2-]C(=O)c1nc2ccc([N+](=O)[O-])cc2[nH]1 | 279.4 |
| CC(C)(C)c1ccc2c(c1)[N]C(Br)=N2 | CC(C)(C)c1ccc2nc(Br)[n-]c2c1 | 331.7 |
| CC(=O)C1=Nc2ccccc2[N]1 | CC(=O)c1nc2ccccc2[n-]1 | 343.1 |
| CC(=O)C1=Nc2ccc([N+](=O)[O-])cc2[N]1 | CC(=O)c1nc2ccc([N+](=O)[O-])cc2[n-]1 | 410.6 |